Calculated bonds broken and formed (isolated molecules, 298.15 K, bond dissociation enthalpies in kJ/mol, machine-learned potential, ±2 kJ/mol)

C=Cc1cnc(CO)cn1 + hydrogen ([H][H]) → ethylene (C=C) + OCc1cnccn1
Broken: C-C in C=Cc1cnc(CO)cn1 477.2, H-H in hydrogen ([H][H]) 435.4
Formed: C-H in ethylene (C=C) 462.1, C-H in OCc1cnccn1 454.9
ΔH = 912.6 - 917.0 = -4.4 kJ/mol

C=Cc1cnc(Cc2ccccc2)cn1 + hydrogen chloride (Cl) → C=Cc1cnc(Cl)cn1 + toluene (Cc1ccccc1)
Broken: C-C in C=Cc1cnc(Cc2ccccc2)cn1 368.1, Cl-H in hydrogen chloride (Cl) 431.1
Formed: C-Cl in C=Cc1cnc(Cl)cn1 387.8, C-H in toluene (Cc1ccccc1) 374.7
ΔH = 799.2 - 762.5 = 36.7 kJ/mol

C=Cc1cnc(Cl)cn1 + hydrogen chloride (Cl) → Clc1cnc(Cl)cn1 + ethylene (C=C)
Broken: C-C in C=Cc1cnc(Cl)cn1 478.4, Cl-H in hydrogen chloride (Cl) 431.1
Formed: C-Cl in Clc1cnc(Cl)cn1 388.2, C-H in ethylene (C=C) 462.1
ΔH = 909.5 - 850.3 = 59.2 kJ/mol